Acidities, computed (isolated molecules, 298.15 K, from a machine-learned potential, ±0.5 kcal/mol)

CC1CCN(S)CC1

ion formed	atom	deprotonation enthalpy (kcal/mol)
CC1CCN([S-])CC1	S	351.1

CCC1CCN(N)CC1

ion formed	atom	deprotonation enthalpy (kcal/mol)
CCC1CCN([NH-])CC1	N	391.7

CCC1CCN(O)CC1

ion formed	atom	deprotonation enthalpy (kcal/mol)
CCC1CCN([O-])CC1	O	375.0

CCC1CCN(S)CC1

ion formed	atom	deprotonation enthalpy (kcal/mol)
CCC1CCN([S-])CC1	S	353.6

CCN1CCC(S)CC1

ion formed	atom	deprotonation enthalpy (kcal/mol)
CCN1CCC([S-])CC1	S	352.1